# Isomers (computed, gas phase, 298.15 K, ±0.6 kcal/mol)

## C9H10FNO2

| isomer | relative enthalpy (kcal/mol) |
| --- | --- |
| N=C(COc1ccccc1)OCF | 0.0 |
| CC(=O)ONCc1ccc(F)cc1 | 10.2 |

## C16H24FN2OP

| isomer | relative enthalpy (kcal/mol) |
| --- | --- |
| CP(C)[C@H]1CCCCCC[C@H]1NC(=O)c1cncc(F)c1 | 0.0 |
| CP(C)[C@H]1CCCCCC[C@@H]1NC(=O)c1cncc(F)c1 | 0.6 |

## C12H14O2

| isomer | relative enthalpy (kcal/mol) |
| --- | --- |
| C=CO[C@H](/C=C/C)Oc1ccccc1 | 22.0 |
| C=CO[C@H](O)/C=C/Cc1ccccc1 | 15.3 |
| C=CC/C=C/[C@H](O)Oc1ccccc1 | 16.4 |
| C=CO[C@H](/C=C/c1ccco1)C(=C)C | 40.9 |
| CC(=O)/C=C/OCCc1ccccc1 | 0.0 |
| C=COC/C=C/c1ccc(OC)cc1 | 26.8 |
| C(=C/OC[C@H]1CO1)/Cc1ccccc1 | 34.9 |
| O[C@H](/C=C/Cc1ccccc1)[C@@H]1CO1 | 25.2 |
| C=CC[C@H](/C=C/c1ccco1)OC=C | 43.8 |
| C=CO[C@H](/C=C/C(=C)C)c1ccco1 | 42.9 |
| C=C[C@H](O)/C=C/c1ccc(OC)cc1 | 20.4 |
| C=CO[C@H](/C=C/c1ccccc1)CO | 17.8 |